Conformers, computed (isolated molecules, atoms numbered as in the SMILES, hydrogens last, ±0.4 kJ/mol)

O=C(Br)CC(=O)C(F)(F)F

conformer: shape | energy above the lowest (kJ/mol)
1: O1-C2-C4-C5 -106°; C2-C4-C5-O6 16°; C4-C5-C7-F8 67° | 0.00
2: O1-C2-C4-C5 2°; C2-C4-C5-O6 -91°; C4-C5-C7-F8 73° | 0.47

O=C(O)CO[C@@H]1C[C@@H](Br)[C@@H]2CCCS[C@H]21

1: O1-C2-O3-H16 1°; O1-C2-C4-O5 -3°; C2-C4-O5-C6 -94°; C4-O5-C6-C7 -175°; C8 on C10 equatorial; C6 on C15 equatorial | 0.00
2: O1-C2-O3-H16 0°; O1-C2-C4-O5 -4°; C2-C4-O5-C6 76°; C4-O5-C6-C7 -162°; C8 on C10 equatorial; C6 on C15 equatorial | 2.08
3: O1-C2-O3-H16 179°; O1-C2-C4-O5 166°; C2-C4-O5-C6 -83°; C4-O5-C6-C7 -81°; C8 on C10 equatorial; C6 on C15 equatorial; hydrogen bond O3-H···O5 2.05 Å | 5.13
4: O1-C2-O3-H16 -1°; O1-C2-C4-O5 176°; C2-C4-O5-C6 -97°; C4-O5-C6-C7 -169°; C8 on C10 equatorial; C6 on C15 equatorial | 7.73
5: O1-C2-O3-H16 0°; O1-C2-C4-O5 1°; C2-C4-O5-C6 176°; C4-O5-C6-C7 -173°; C8 on C10 equatorial; C6 on C15 equatorial | 8.07

O=C(O)CO[C@@H]1C[C@@H](Br)[C@H]2CCCS[C@@H]21

1: O1-C2-O3-H16 0°; O1-C2-C4-O5 -7°; C2-C4-O5-C6 76°; C4-O5-C6-C7 -148°; C8 on C10 equatorial; C6 on C15 equatorial | 0.00
2: O1-C2-O3-H16 179°; O1-C2-C4-O5 -170°; C2-C4-O5-C6 -166°; C4-O5-C6-C7 -78°; C8 on C10 equatorial; C6 on C15 equatorial; hydrogen bond O3-H···O5 1.93 Å | 0.52
3: O1-C2-O3-H16 179°; O1-C2-C4-O5 167°; C2-C4-O5-C6 -90°; C4-O5-C6-C7 -83°; C8 on C10 equatorial; C6 on C15 equatorial; hydrogen bond O3-H···O5 2.03 Å | 4.86
4: O1-C2-O3-H16 0°; O1-C2-C4-O5 5°; C2-C4-O5-C6 -77°; C4-O5-C6-C7 -80°; C8 on C10 equatorial; C6 on C15 equatorial | 7.58
5: O1-C2-O3-H16 0°; O1-C2-C4-O5 -179°; C2-C4-O5-C6 -179°; C4-O5-C6-C7 -152°; C8 on C10 equatorial; C6 on C15 equatorial | 11.30

O=C(O)CO[C@@H]1C[C@H](Br)[C@@H]2CCCS[C@@H]21

1: O1-C2-O3-H16 2°; O1-C2-C4-O5 15°; C2-C4-O5-C6 -168°; C4-O5-C6-C7 -145°; C8 on C10 equatorial; C6 on C15 axial | 0.00
2: O1-C2-O3-H16 179°; O1-C2-C4-O5 176°; C2-C4-O5-C6 176°; C4-O5-C6-C7 -149°; C8 on C10 equatorial; C6 on C15 axial; hydrogen bond O3-H···O5 1.91 Å | 1.26
3: O1-C2-O3-H16 0°; O1-C2-C4-O5 177°; C2-C4-O5-C6 -180°; C4-O5-C6-C7 -77°; C8 on C10 equatorial; C6 on C15 axial | 4.78
4: O1-C2-O3-H16 180°; O1-C2-C4-O5 -173°; C2-C4-O5-C6 -176°; C4-O5-C6-C7 -176°; C8 on C10 axial; C6 on C15 equatorial; hydrogen bond O3-H···O5 1.93 Å | 10.63

O=C(O)CO[C@@H]1C[C@H](Br)[C@@H]2CCCS[C@H]21

1: O1-C2-O3-H16 0°; O1-C2-C4-O5 -3°; C2-C4-O5-C6 74°; C4-O5-C6-C7 -171°; C8 on C10 equatorial; C6 on C15 equatorial | 0.00
2: O1-C2-O3-H16 180°; O1-C2-C4-O5 178°; C2-C4-O5-C6 -114°; C4-O5-C6-C7 179°; C8 on C10 equatorial; C6 on C15 equatorial; hydrogen bond O3-H···O5 1.99 Å | 0.96
3: O1-C2-O3-H16 0°; O1-C2-C4-O5 -175°; C2-C4-O5-C6 76°; C4-O5-C6-C7 -170°; C8 on C10 equatorial; C6 on C15 equatorial | 5.83
4: O1-C2-O3-H16 0°; O1-C2-C4-O5 -177°; C2-C4-O5-C6 77°; C4-O5-C6-C7 -165°; C8 on C10 equatorial; C6 on C15 equatorial | 5.97
5: O1-C2-O3-H16 -1°; O1-C2-C4-O5 3°; C2-C4-O5-C6 -74°; C4-O5-C6-C7 -75°; C8 on C10 equatorial; C6 on C15 equatorial | 7.38

C(=N/[C@@H]1C[C@@H]2CCCC[C@H]2CS1)/C1CCCC1

1: C1-N2-C3-C4 71°; N2-C1-C13-C14 -130°; N2 on C3 equatorial; C6 on C5 equatorial; C9 on C10 equatorial; C4 on C5 equatorial; C11 on C10 equatorial | 0.00
2: C1-N2-C3-C4 -126°; N2-C1-C13-C14 -65°; N2 on C3 equatorial; C6 on C5 equatorial; C9 on C10 equatorial; C4 on C5 equatorial; C11 on C10 equatorial | 1.19
3: C1-N2-C3-C4 -163°; N2-C1-C13-C14 -117° | 14.11
4: C1-N2-C3-C4 -160°; N2-C1-C13-C14 127° | 17.12
5: C1-N2-C3-C4 -161°; N2-C1-C13-C14 123° | 17.39